Conformers, calculated (gas phase, atoms numbered as in the SMILES, hydrogens last, machine-learned potential, ±0.004 eV):

**O=CN(CBr)CBr**

conformer	shape	ΔE (eV)
1	O1-C2-N3-C4 180°; C2-N3-C4-Br5 104°; C2-N3-C6-Br7 107°	0.000
2	O1-C2-N3-C4 175°; C2-N3-C4-Br5 -83°; C2-N3-C6-Br7 87°	0.095

12
O=CN(CBr)CBr conformer 1, 0.000 eV
O -0.292 2.434 0.296
C 0.456 1.489 0.272
N 0.061 0.192 0.025
C 1.002 -0.862 0.011
Br 0.927 -1.969 1.640
C -1.312 -0.100 -0.191
Br -1.680 -0.515 -2.074
H 1.538 1.565 0.443
H 2.012 -0.474 -0.035
H 0.809 -1.550 -0.805
H -1.615 -0.981 0.363
H -1.906 0.771 0.055

12
O=CN(CBr)CBr conformer 2, 0.095 eV
O -1.460 1.010 -1.640
C -0.852 1.123 -0.607
N -0.249 0.068 0.052
C 0.540 0.323 1.200
Br 2.401 0.860 0.824
C -0.266 -1.214 -0.560
Br 1.215 -1.528 -1.812
H -0.733 2.074 -0.070
H 0.618 -0.564 1.816
H 0.130 1.151 1.766
H -0.183 -1.992 0.188
H -1.162 -1.311 -1.158

**COCCSSCc1ccccc1**

conformer	shape	ΔE (eV)
1	C1-O2-C3-C4 -178°; O2-C3-C4-S5 180°; C3-C4-S5-S6 -69°; C4-S5-S6-C7 -90°; S5-S6-C7-C8 61°	0.000
2	C1-O2-C3-C4 -77°; O2-C3-C4-S5 -180°; C3-C4-S5-S6 -68°; C4-S5-S6-C7 -90°; S5-S6-C7-C8 61°	0.010
3	C1-O2-C3-C4 177°; O2-C3-C4-S5 -67°; C3-C4-S5-S6 -65°; C4-S5-S6-C7 -89°; S5-S6-C7-C8 61°	0.015
4	C1-O2-C3-C4 179°; O2-C3-C4-S5 178°; C3-C4-S5-S6 80°; C4-S5-S6-C7 -107°; S5-S6-C7-C8 68°	0.025
5	C1-O2-C3-C4 72°; O2-C3-C4-S5 174°; C3-C4-S5-S6 -65°; C4-S5-S6-C7 -88°; S5-S6-C7-C8 59°	0.040

**C[Si](C)(C)[C@@H](CCc1ncsn1)c1cccnc1**

conformer	shape	ΔE (eV)
1	C1-Si2-C5-C6 62°; Si2-C5-C6-C7 -150°; C5-C6-C7-C8 -55°; C6-C7-C8-N9 -66°; Si2-C5-C13-C14 -76°	0.000
2	C1-Si2-C5-C6 -62°; Si2-C5-C6-C7 -171°; C5-C6-C7-C8 60°; C6-C7-C8-N9 59°; Si2-C5-C13-C14 -77°	0.019
3	C1-Si2-C5-C6 -178°; Si2-C5-C6-C7 -169°; C5-C6-C7-C8 63°; C6-C7-C8-N9 66°; Si2-C5-C13-C14 105°	0.020
4	C1-Si2-C5-C6 -59°; Si2-C5-C6-C7 -168°; C5-C6-C7-C8 -72°; C6-C7-C8-N9 106°; Si2-C5-C13-C14 96°	0.042
5	C1-Si2-C5-C6 175°; Si2-C5-C6-C7 -176°; C5-C6-C7-C8 -180°; C6-C7-C8-N9 64°; Si2-C5-C13-C14 95°	0.053